Geometry and vibrations (calculated, gas phase, Å, at the energy minimum)

CS(=O)(=O)CNC(=O)[C@H](CS(C)(=O)=O)C1CC1, C9H17NO5S2:

Harmonic vibrations (cm^-1): 37, 44, 51, 59, 63, 100, 105, 142, 151, 192, 204, 210, 230, 240, 257, 272, 297, 325, 334, 346, 362, 384, 436, 455, 483, 508, 527, 547, 659, 696, 710, 748, 760, 772, 785, 807, 840, 847, 888, 928, 957, 972, 982, 985, 992, 1002, 1035, 1054, 1068, 1084, 1108, 1137, 1164, 1168, 1177, 1200, 1215, 1226, 1250, 1269, 1275, 1310, 1337, 1353, 1355, 1358, 1365, 1372, 1443, 1451, 1454, 1458, 1465, 1471, 1471, 1478, 1522, 1593, 1747, 3047, 3056, 3060, 3069, 3089, 3136, 3141, 3147, 3160, 3166, 3167, 3172, 3182, 3183, 3230, 3243, 3483
Zero-point energy: 7.430 eV
Entropy at 298.15 K (vibrations below 60 cm^-1 counted as 60): 585.2 J/(mol K)
Rotational constants (GHz): 0.536, 0.296, 0.217

34
CS(=O)(=O)CNC(=O)[C@H](CS(C)(=O)=O)C1CC1 C9H17NO5S2
C -2.130 2.524 1.203
O 1.404 -1.588 0.009
H -0.932 -2.705 -0.452
C -1.054 -2.010 -1.270
C 0.880 -0.618 -0.511
H 2.173 -1.292 2.181
H 3.162 1.761 -0.172
H -1.209 2.497 1.781
H 3.841 -0.709 2.497
O -0.672 2.368 -0.934
H -2.941 2.007 1.709
H 2.559 -0.404 3.701
H -0.630 -0.031 -1.912
C 2.780 -0.519 2.642
O 3.315 2.009 2.383
C -1.410 0.071 0.106
S -1.834 1.743 -0.346
O -3.047 1.715 -1.110
O 0.965 1.251 2.067
H -2.358 -0.446 0.242
C -0.565 -0.617 -0.991
H -0.684 -3.615 -2.756
N 1.520 0.578 -0.633
H -2.707 -1.265 -2.544
C 2.703 0.821 0.123
H -0.874 0.123 1.054
H 3.417 0.006 0.019
C -0.902 -2.563 -2.654
H -0.442 -1.929 -3.397
H 0.938 1.377 -0.859
H -2.420 3.546 0.972
S 2.381 1.031 1.905
C -2.263 -2.166 -2.145
H -2.963 -2.952 -1.909

CS[C@H](CC(C)C)C(=O)NCS(C)(=O)=O, C9H19NO3S2:

Harmonic vibrations (cm^-1): 19, 27, 42, 51, 72, 93, 109, 132, 169, 188, 188, 201, 212, 226, 233, 264, 273, 283, 313, 338, 378, 398, 416, 431, 468, 477, 532, 622, 673, 694, 731, 757, 768, 782, 840, 867, 913, 933, 970, 974, 977, 986, 989, 994, 1024, 1062, 1127, 1147, 1163, 1173, 1206, 1226, 1244, 1274, 1284, 1305, 1325, 1344, 1361, 1367, 1375, 1384, 1390, 1410, 1428, 1439, 1450, 1460, 1479, 1482, 1490, 1495, 1500, 1511, 1514, 1556, 1732, 3013, 3022, 3028, 3032, 3041, 3060, 3065, 3073, 3083, 3100, 3105, 3113, 3117, 3134, 3147, 3154, 3171, 3187, 3560
Zero-point energy: 7.745 eV
Entropy at 298.15 K (vibrations below 60 cm^-1 counted as 60): 583.8 J/(mol K)
Rotational constants (GHz): 1.000, 0.230, 0.207

34
CS[C@H](CC(C)C)C(=O)NCS(C)(=O)=O C9H19NO3S2
C -2.478 -3.441 -0.998
C -0.865 -1.557 -0.744
H 1.470 0.864 -1.232
C -1.587 -2.690 -0.016
H 1.890 -0.390 2.367
N 0.610 1.364 -1.059
C 0.292 4.076 1.050
S 1.721 -1.156 0.092
C -0.262 0.803 -0.183
H -2.225 -2.227 0.743
H -1.194 -4.442 1.181
H -0.235 -1.969 -1.538
H 0.078 3.115 1.505
C -0.015 -0.656 0.175
H -1.875 -3.911 -1.777
H -0.539 3.042 -1.467
O 2.551 3.162 0.141
C 0.504 2.735 -1.435
H -0.622 4.547 0.700
H 0.038 -4.119 -0.042
O 1.496 5.103 -1.012
O -1.232 1.400 0.257
H -0.015 -3.152 1.425
H 3.446 -0.415 1.521
C -0.633 -3.652 0.681
H -3.190 -2.771 -1.480
H -1.618 -0.934 -1.231
H 0.978 2.916 -2.398
H -0.361 -0.762 1.205
H -3.039 -4.225 -0.491
C 2.394 -0.153 1.432
S 1.378 3.853 -0.320
H 0.824 4.732 1.737
H 2.317 0.911 1.211

CS[C@H](CO)C(=O)NCC(C)C, C8H17NO2S:

Harmonic vibrations (cm^-1): 29, 51, 64, 74, 98, 139, 165, 179, 202, 222, 243, 259, 268, 298, 333, 354, 393, 418, 474, 555, 563, 601, 631, 708, 746, 806, 834, 868, 930, 949, 957, 973, 983, 987, 1005, 1029, 1086, 1133, 1159, 1191, 1207, 1209, 1251, 1263, 1295, 1318, 1336, 1359, 1380, 1402, 1406, 1410, 1428, 1436, 1470, 1481, 1492, 1494, 1500, 1502, 1511, 1516, 1576, 1714, 3011, 3030, 3031, 3037, 3043, 3048, 3054, 3102, 3109, 3113, 3116, 3118, 3122, 3140, 3174, 3584, 3774
Zero-point energy: 6.851 eV
Entropy at 298.15 K (vibrations below 60 cm^-1 counted as 60): 509.1 J/(mol K)
Rotational constants (GHz): 1.261, 0.465, 0.428

29
CS[C@H](CO)C(=O)NCC(C)C C8H17NO2S
C 1.017 -0.966 2.066
O 0.588 -1.875 -0.109
C -0.312 0.708 -2.071
C 1.704 1.715 1.546
H 3.020 -1.312 2.752
H 2.721 1.398 1.343
H 0.492 0.742 -1.338
H 1.117 1.690 0.631
H -0.207 1.569 -2.731
C 0.211 -1.110 0.772
H -1.805 1.631 -0.841
N -0.923 -0.393 0.697
H -2.705 -0.304 -3.023
H 2.342 -2.620 1.768
C 2.422 -1.535 1.871
H -2.849 -0.497 -0.049
C -1.683 0.703 -1.409
H -0.175 -0.198 -2.664
H -1.626 -1.402 -0.948
H -3.777 0.648 -1.994
C -1.828 -0.462 -0.433
H 0.511 -1.586 2.814
O 3.092 -0.980 0.759
H -2.721 1.452 -3.156
H -1.096 0.260 1.446
C -2.789 0.623 -2.454
H 1.698 2.727 1.946
S 0.952 0.680 2.819
H 2.612 -1.306 -0.010

CSC[C@H](CO)C(=O)NCN(C)C, C8H18N2O2S:

Harmonic vibrations (cm^-1): 22, 47, 63, 76, 88, 96, 134, 174, 186, 190, 235, 250, 255, 265, 280, 306, 337, 394, 411, 453, 495, 597, 612, 636, 651, 730, 746, 796, 836, 851, 891, 978, 980, 998, 1032, 1062, 1072, 1077, 1084, 1106, 1120, 1123, 1181, 1189, 1210, 1241, 1250, 1284, 1323, 1326, 1361, 1375, 1383, 1400, 1407, 1443, 1449, 1465, 1475, 1483, 1485, 1488, 1490, 1500, 1506, 1510, 1525, 1579, 1716, 2938, 2953, 3009, 3030, 3042, 3043, 3072, 3077, 3081, 3083, 3092, 3122, 3131, 3139, 3148, 3150, 3545, 3758
Zero-point energy: 7.327 eV
Entropy at 298.15 K (vibrations below 60 cm^-1 counted as 60): 531.3 J/(mol K)
Rotational constants (GHz): 0.679, 0.564, 0.350

31
CSC[C@H](CO)C(=O)NCN(C)C C8H18N2O2S
C -1.502 0.104 1.897
H 0.521 -2.613 -0.477
H -2.735 1.649 0.203
H 4.178 0.850 0.400
H 1.787 -1.021 -2.217
H 0.116 1.672 3.232
H 3.844 0.665 -1.329
H -1.035 1.779 -0.268
N -1.414 1.541 1.817
H -1.290 -0.194 2.923
H 0.696 1.737 1.553
H -1.832 3.136 0.547
C -1.770 2.049 0.504
C -0.117 2.038 2.232
H -0.775 -1.367 -2.929
S 2.507 -0.784 0.050
C 0.140 -1.743 -1.021
C -0.430 -2.230 -2.350
C -0.967 -1.103 -0.185
H 0.365 -2.719 -2.913
H 2.725 1.590 -0.296
H -2.165 -2.701 -1.739
C 1.286 -0.757 -1.285
H -0.142 3.126 2.263
N -0.591 -0.628 1.023
H 0.900 0.260 -1.385
C 3.393 0.732 -0.342
H -2.508 -0.206 1.629
H 0.393 -0.653 1.246
O -2.121 -1.032 -0.596
O -1.456 -3.177 -2.187

CSCNC(=O)[C@H](C)CO, C6H13NO2S:

Harmonic vibrations (cm^-1): 23, 59, 73, 90, 155, 170, 191, 221, 229, 272, 300, 304, 350, 448, 527, 562, 622, 710, 721, 754, 771, 814, 890, 953, 956, 978, 1006, 1041, 1076, 1090, 1136, 1164, 1207, 1254, 1274, 1321, 1328, 1364, 1386, 1401, 1418, 1461, 1464, 1474, 1488, 1499, 1510, 1515, 1552, 1720, 3008, 3034, 3042, 3051, 3082, 3088, 3116, 3139, 3142, 3150, 3154, 3633, 3731
Zero-point energy: 5.310 eV
Entropy at 298.15 K (vibrations below 60 cm^-1 counted as 60): 459.4 J/(mol K)
Rotational constants (GHz): 2.311, 0.558, 0.545

23
CSCNC(=O)[C@H](C)CO C6H13NO2S
C 0.637 -0.382 -0.026
H 2.522 2.119 1.383
H 0.018 2.452 1.815
S -2.396 -2.319 -0.586
H -0.338 -1.431 1.418
H -3.519 -0.546 -1.657
H -1.123 1.179 1.376
N -0.028 -1.461 0.462
C -0.202 1.680 1.079
H -2.079 0.063 -0.827
H -0.120 -2.364 -1.371
C -0.604 -2.460 -0.403
C 0.965 0.696 0.990
H 3.075 0.658 0.558
H -0.358 2.165 0.118
O 0.934 -0.280 -1.211
H 1.873 1.472 -1.255
C 2.269 1.398 0.607
H 1.115 0.223 1.965
H -0.424 -3.456 -0.005
H -1.915 -0.785 -2.382
O 2.169 2.117 -0.600
C -2.470 -0.739 -1.449

CSCNC(=O)[C@H](CN(C)C)C(C)(C)C, C11H24N2OS:

Harmonic vibrations (cm^-1): 30, 48, 59, 74, 76, 90, 124, 139, 169, 202, 215, 238, 253, 255, 257, 271, 280, 283, 312, 315, 340, 362, 399, 407, 413, 437, 462, 498, 532, 649, 696, 736, 750, 773, 798, 831, 878, 940, 947, 954, 959, 964, 980, 1004, 1032, 1051, 1059, 1068, 1072, 1091, 1117, 1124, 1183, 1195, 1208, 1249, 1262, 1278, 1293, 1301, 1311, 1322, 1329, 1360, 1383, 1398, 1400, 1410, 1429, 1444, 1457, 1471, 1479, 1484, 1488, 1491, 1498, 1499, 1502, 1510, 1511, 1512, 1520, 1522, 1532, 1569, 1750, 2955, 2959, 2987, 3023, 3026, 3031, 3035, 3038, 3073, 3074, 3074, 3083, 3090, 3095, 3098, 3109, 3121, 3123, 3128, 3141, 3143, 3146, 3154, 3486
Zero-point energy: 9.470 eV
Entropy at 298.15 K (vibrations below 60 cm^-1 counted as 60): 580.0 J/(mol K)
Rotational constants (GHz): 0.732, 0.365, 0.280

39
CSCNC(=O)[C@H](CN(C)C)C(C)(C)C C11H24N2OS
C 0.431 2.434 1.543
H 2.961 -1.386 0.377
H -1.663 0.256 0.657
N 0.227 0.998 1.414
H -4.111 2.562 1.116
H -3.212 0.297 -1.863
C -3.108 2.840 0.796
S -2.866 2.449 -0.947
H 0.075 -3.495 -0.756
O -1.064 -0.547 -2.278
C 0.891 0.507 0.203
H 1.497 2.696 1.594
H 0.759 1.256 -0.579
H 0.612 -0.754 2.505
C 0.595 -2.974 -1.564
H 1.971 0.415 0.378
C 1.994 -0.994 -2.184
N -1.976 -0.048 -0.258
H -0.051 2.790 2.453
C -3.088 0.652 -0.844
H -2.988 3.915 0.906
H -0.019 -1.393 0.601
H 1.262 -0.651 -2.912
C 2.375 -2.206 -0.037
H -2.366 2.341 1.417
H -0.128 -2.715 -2.333
H 3.068 -2.883 -0.537
H 2.693 -1.667 -2.684
H 2.564 -0.135 -1.828
H 1.324 -3.665 -1.990
C -0.959 -0.485 -1.066
H -3.995 0.455 -0.276
H 1.917 -2.751 0.792
C 0.304 -0.833 -0.282
H -0.014 2.943 0.689
H 0.209 0.663 3.476
C 0.747 0.322 2.594
H 1.819 0.524 2.738
C 1.311 -1.731 -1.031